Calculated conformers (isolated molecules, atoms numbered as in the SMILES, hydrogens last, machine-learned potential, ±0.004 eV)

Cc1ccc(-c2cc(CN)no2)cc1:

{"conformer": "1", "shape": "C4-C5-C6-C7 175°; C7-C8-C9-N10 48°; C8-C9-N10-H23 67°", "energy_above_the_lowest_ev": 0.000}
{"conformer": "2", "shape": "C4-C5-C6-C7 -180°; C7-C8-C9-N10 71°; C8-C9-N10-H23 -60°", "energy_above_the_lowest_ev": 0.014}

CP(C)COB(O)O:

{"conformer": "1", "shape": "C1-P2-C4-O5 50°; P2-C4-O5-B6 104°; C4-O5-B6-O7 2°; O5-B6-O7-H17 179°; O5-B6-O8-H18 -1°", "energy_above_the_lowest_ev": 0.000}
{"conformer": "2", "shape": "C1-P2-C4-O5 -76°; P2-C4-O5-B6 107°; C4-O5-B6-O7 -179°; O5-B6-O7-H17 0°; O5-B6-O8-H18 180°", "energy_above_the_lowest_ev": 0.067}
{"conformer": "3", "shape": "C1-P2-C4-O5 70°; P2-C4-O5-B6 70°; C4-O5-B6-O7 165°; O5-B6-O7-H17 176°; O5-B6-O8-H18 -16°", "energy_above_the_lowest_ev": 0.145}
{"conformer": "4", "shape": "C1-P2-C4-O5 -72°; P2-C4-O5-B6 -95°; C4-O5-B6-O7 175°; O5-B6-O7-H17 179°; O5-B6-O8-H18 180°", "energy_above_the_lowest_ev": 0.245}

CC#C[C@H](O)/C=C/c1ccccc1:

{"conformer": "1", "shape": "C3-C4-O5-H18 -62°; C3-C4-C6-C7 3°; C6-C7-C8-C9 -164°", "energy_above_the_lowest_ev": 0.000}
{"conformer": "2", "shape": "C3-C4-O5-H18 -49°; C3-C4-C6-C7 131°; C6-C7-C8-C9 -167°", "energy_above_the_lowest_ev": 0.024}
{"conformer": "3", "shape": "C3-C4-O5-H18 -50°; C3-C4-C6-C7 132°; C6-C7-C8-C9 14°", "energy_above_the_lowest_ev": 0.025}
{"conformer": "4", "shape": "C3-C4-O5-H18 -48°; C3-C4-C6-C7 130°; C6-C7-C8-C9 12°", "energy_above_the_lowest_ev": 0.025}

OB(O)CSSCc1ccc(C(F)(F)F)cc1:

{"conformer": "1", "shape": "H18-O1-B2-O3 0°; O1-B2-O3-H19 177°; O1-B2-C4-S5 -135°; B2-C4-S5-S6 -57°; C4-S5-S6-C7 -87°", "energy_above_the_lowest_ev": 0.000}
{"conformer": "2", "shape": "H18-O1-B2-O3 -176°; O1-B2-O3-H19 1°; O1-B2-C4-S5 -53°; B2-C4-S5-S6 65°; C4-S5-S6-C7 82°", "energy_above_the_lowest_ev": 0.085}
{"conformer": "3", "shape": "H18-O1-B2-O3 179°; O1-B2-O3-H19 -178°; O1-B2-C4-S5 42°; B2-C4-S5-S6 -176°; C4-S5-S6-C7 -90°", "energy_above_the_lowest_ev": 0.098}
{"conformer": "4", "shape": "H18-O1-B2-O3 1°; O1-B2-O3-H19 1°; O1-B2-C4-S5 -175°; B2-C4-S5-S6 175°; C4-S5-S6-C7 85°", "energy_above_the_lowest_ev": 0.306}

C=C/C=C(/N)C(=O)C(C)C:

{"conformer": "1", "shape": "C1-C2-C3-C4 178°; C3-C4-N5-H15 -28°; C3-C4-C6-O7 161°; C4-C6-C8-C9 108°", "energy_above_the_lowest_ev": 0.000}
{"conformer": "2", "shape": "C1-C2-C3-C4 178°; C3-C4-N5-H15 -13°; C3-C4-C6-O7 37°; C4-C6-C8-C9 65°", "energy_above_the_lowest_ev": 0.042}
{"conformer": "3", "shape": "C1-C2-C3-C4 180°; C3-C4-N5-H15 -141°; C3-C4-C6-O7 28°; C4-C6-C8-C9 140°", "energy_above_the_lowest_ev": 0.076}
{"conformer": "4", "shape": "C1-C2-C3-C4 -180°; C3-C4-N5-H15 12°; C3-C4-C6-O7 17°; C4-C6-C8-C9 72°", "energy_above_the_lowest_ev": 0.093}
{"conformer": "5", "shape": "C1-C2-C3-C4 -37°; C3-C4-N5-H15 -157°; C3-C4-C6-O7 142°; C4-C6-C8-C9 -90°", "energy_above_the_lowest_ev": 0.095}

C=C/C=C(\N)C(=O)C(C)C:

{"conformer": "1", "shape": "C1-C2-C3-C4 177°; C3-C4-N5-H15 -166°; C3-C4-C6-O7 174°; C4-C6-C8-C9 160°", "energy_above_the_lowest_ev": 0.000}
{"conformer": "2", "shape": "C1-C2-C3-C4 -176°; C3-C4-N5-H15 166°; C3-C4-C6-O7 -175°; C4-C6-C8-C9 152°", "energy_above_the_lowest_ev": 0.004}
{"conformer": "3", "shape": "C1-C2-C3-C4 -24°; C3-C4-N5-H15 -27°; C3-C4-C6-O7 169°; C4-C6-C8-C9 161°", "energy_above_the_lowest_ev": 0.059}
{"conformer": "4", "shape": "C1-C2-C3-C4 -176°; C3-C4-N5-H15 165°; C3-C4-C6-O7 -172°; C4-C6-C8-C9 58°", "energy_above_the_lowest_ev": 0.141}